A molecule relaxed and distorted: computed positions (Å); atoms in the order of the SMILES, hydrogens last

C#CC/N=C\[Si](C)(C)C

1136 meV higher:
Positions:
C1 1.911 3.356 0.767
C2 1.767 2.205 1.094
C3 1.578 0.804 1.464
N4 0.170 0.541 2.030
C5 -0.634 0.019 1.440
Si6 -0.657 -0.670 -0.338
C7 -2.422 -1.208 -0.610
C8 0.468 -2.156 -0.493
C9 -0.196 0.652 -1.571
H10 2.038 4.373 0.493
H11 1.712 0.179 0.576
H12 2.347 0.521 2.184
H13 -1.573 -0.085 1.992
H14 -3.111 -0.367 -0.520
H15 -2.550 -1.639 -1.605
H16 -2.719 -1.962 0.120
H17 1.520 -1.903 -0.362
H18 0.213 -2.915 0.247
H19 0.356 -2.604 -1.481
H20 -0.833 1.529 -1.455
H21 0.837 0.983 -1.466
H22 -0.328 0.274 -2.587

Relaxed:
Positions:
C1 1.911 3.356 0.767
C2 1.767 2.205 1.094
C3 1.578 0.804 1.464
N4 0.279 0.614 2.111
C5 -0.634 0.019 1.440
Si6 -0.657 -0.670 -0.338
C7 -2.422 -1.208 -0.610
C8 0.468 -2.156 -0.493
C9 -0.196 0.652 -1.571
H10 2.038 4.373 0.493
H11 1.712 0.179 0.576
H12 2.347 0.521 2.184
H13 -1.573 -0.085 1.992
H14 -3.111 -0.367 -0.520
H15 -2.550 -1.639 -1.605
H16 -2.719 -1.962 0.120
H17 1.520 -1.903 -0.362
H18 0.213 -2.915 0.247
H19 0.356 -2.604 -1.481
H20 -0.833 1.529 -1.455
H21 0.837 0.983 -1.466
H22 -0.328 0.274 -2.587